**Calculated deprotonation enthalpies (isolated molecules, 298.15 K, from a machine-learned potential, ±0.5 kcal/mol)**

**c1noc(NC2CC3CCSCC3C2)n1**

ion formed: atom, deprotonation enthalpy (kcal/mol)
- c1noc([N-]C2CC3CCSCC3C2)n1: N, 342.5

**c1noc2c1CNCC2**

- c1noc2c1C[N-]CC2: N, 379.3

**c1nsc2c1CCNC2**

- c1nsc2c1CC[N-]C2: N, 378.5

**c1nsc2c1CNCN2**

- c1nsc2c1CNC[N-]2: N, 350.1
- c1nsc2c1C[N-]CN2: N, 374.2

**c1nsc2c1NCC2**

- c1nsc2c1[N-]CC2: N, 363.5

**c1oc(CNC2CCNC2)c2c1CC2**

- c1oc(C[N-]C2CCNC2)c2c1CC2: N, 381.6
- c1oc(CNC2CC[N-]C2)c2c1CC2: N, 387.9